# Enthalpies of isomers of C9H20N2O (calculated, gas phase, 298.15 K, machine-learned potential, ±2 kJ/mol)

isomer: ΔH relative to the lowest isomer listed (kJ/mol)
CC[C@H](N)C(=O)NCC(C)(C)C: 0.0
NC[C@H]1CC[C@@H](CO)[C@@H](CN)C1: 84.2
C[C@H](N)OC1(N(C)C)CCCC1: 127.1
CCO[C@]1(C)NCCC[C@H]1NC: 128.6
CN(C)[C@H]1CCC[C@H](N(C)C)O1: 169.0
CC(C)(C)[C@H]1CCC[C@@H](NO)N1: 204.0
CCCNC(=O)[C@H](N)C(C)(C)C: 10.1
CCO[C@H]1NC[C@@H](CN)C[C@H]1C: 104.7